## Computed heats of reaction (gas phase, 298.15 K, ±4 kJ/mol)

reaction	heat of reaction (kJ/mol)	Gibbs energy of reaction (kJ/mol)
CN(C)CNC(=O)c1cccc(C=O)c1 + methane, C = CN(C)CNC=O + Cc1cccc(C=O)c1	37.4	21.9
CN(C)CNC(=O)c1cccc(C=O)c1 + methane, C = formaldehyde, C=O + Cc1cccc(C(=O)NCN(C)C)c1	51.6	42.9
CN(C)CNC(=O)c1cccc(CO)c1 + nitric acid, O[N+](=O)[O-] = CN(C)CNC(=O)c1cccc(CO)c1[N+](=O)[O-] + water, O	-108.3	-98.6
CN(C)CNC(=O)c1cccc(CO)c1 + chlorine, ClCl = CN(C)CNC(=O)c1cccc(CO)c1Cl + hydrogen chloride, Cl	-111.6	-107.8
CN(C)CNC(=O)c1cccc(Cl)c1 + nitric acid, O[N+](=O)[O-] = CN(C)CNC(=O)c1cc(Cl)ccc1[N+](=O)[O-] + water, O	-101.7	-95.1
CN(C)CNC(=O)c1cccc(Cl)c1 + chlorine, ClCl = CN(C)C(Cl)NC(=O)c1cccc(Cl)c1 + hydrogen chloride, Cl	-137.2	-135.5
CN(C)CNC(=O)c1cccc(F)c1 + chlorine, ClCl = CN(C)CNC(=O)c1ccc(Cl)c(F)c1 + hydrogen chloride, Cl	-108.6	-107.3
CN(C)CNC(=O)c1cccc(F)c1 + chlorine, ClCl = CN(CCl)CNC(=O)c1cccc(F)c1 + hydrogen chloride, Cl	-137.6	-135.5